## Geometry, computed (isolated molecules, Å, at the energy minimum)

### CC(=O)C/C(O)=C/C(=O)C[Si](C)(C)C, C10H18O3Si

Rotational constants (GHz): 1.009, 0.306, 0.272

32
CC(=O)C/C(O)=C/C(=O)C[Si](C)(C)C C10H18O3Si
H 2.8265 0.8177 1.9778
C 1.3700 1.6887 0.6975
H -0.4485 -1.5749 0.8372
H -2.8783 -0.2799 -2.4295
C -0.5228 -2.3517 0.0752
O 0.7119 2.8238 0.4906
H -1.4403 -2.6409 -3.8185
H 0.4375 -2.8684 0.0298
C 0.4929 0.7153 -1.3581
H -3.3953 -1.3116 -1.0922
H -0.2297 -3.5827 -2.9456
H -2.4710 0.1594 -0.7760
H 1.8626 -0.2595 0.0601
H -0.2482 2.3669 4.4547
C 0.5018 2.6517 3.7239
H 0.0615 3.2468 2.9246
O -0.1470 1.7459 -1.6306
C -1.1636 -3.0295 -2.8376
C 1.1517 1.4280 3.1453
H 1.2667 3.2678 4.1992
H 0.2310 2.6914 -0.3757
H 2.6559 2.5922 2.1133
H -1.9350 -3.7372 -2.5299
H 1.3069 -1.0592 -2.2240
C -2.5833 -0.6825 -1.4600
C 0.3721 -0.4956 -2.2121
Si -1.0002 -1.6542 -1.5872
H 0.1145 -0.1916 -3.2271
C 1.3148 0.6413 -0.1659
C 2.1263 1.6478 1.9870
O 0.9281 0.3095 3.5458
H -1.2696 -3.0747 0.4079

### O=C[C@@H]1CCC[C@@H]1F, C6H9FO

Rotational constants (GHz): 3.548, 1.557, 1.297

17
O=C[C@@H]1CCC[C@@H]1F C6H9FO
C -0.0482 -1.0894 0.4715
C -1.3600 -0.4079 0.7878
O 2.3723 -1.0095 -2.0284
H 0.9782 1.6357 0.0216
H -2.1057 -0.7540 0.0708
C 0.4642 -0.3289 -0.7469
C -1.0559 1.0843 0.5897
C 1.9296 -0.5335 -1.0104
H -0.0856 -0.6814 -1.6199
F 0.8332 -0.8708 1.5361
H -0.1101 -2.1663 0.3275
H 2.6028 -0.2028 -0.2017
C 0.1154 1.1383 -0.4220
H -0.1390 1.6816 -1.3289
H -0.7561 1.5333 1.5337
H -1.7085 -0.6570 1.7877
H -1.9267 1.6283 0.2316